A distorted molecule: calculated positions (Å), relaxed positions (Å), forces (kcal/mol/Å, ±0.2) and work on the way back, half of force times distance (kcal/mol); atoms in the order of the SMILES, hydrogens last

COC[C@@H](CC1CCC1)N=O:

26
positions, relaxed positions, forces, work
C 2.028 3.188 -1.376 2.028 3.188 -1.376 0.3 0.1 1.4 0.0
O 1.825 2.320 -0.284 1.825 2.320 -0.284 0.8 1.4 0.0 0.0
C 1.269 1.094 -0.691 1.269 1.094 -0.691 -4.7 -2.3 0.5 0.0
C 1.180 0.202 0.523 1.180 0.202 0.523 -22.7 2.7 -23.8 0.0
C 0.521 -1.145 0.232 0.521 -1.145 0.232 -0.3 3.9 0.3 0.0
C -0.958 -1.026 -0.071 -0.958 -1.026 -0.071 0.5 -2.0 0.4 0.0
C -1.899 -0.486 1.031 -1.899 -0.486 1.031 -0.2 -0.2 0.0 0.0
C -2.951 -1.521 0.573 -2.951 -1.521 0.573 -0.1 0.4 -0.4 0.0
C -1.806 -2.319 -0.087 -1.806 -2.319 -0.087 -0.3 0.5 0.0 0.0
N 2.581 -0.103 0.936 2.581 -0.103 0.936 -50.8 -25.3 -384.2 0.0
O 2.736 -0.039 1.984 2.756 -0.030 2.127 75.8 20.9 405.6 29.9
H 2.448 4.109 -0.982 2.448 4.109 -0.982 0.0 -0.1 -0.3 0.0
H 1.084 3.410 -1.883 1.084 3.410 -1.883 -0.4 -0.1 -0.2 0.0
H 2.723 2.754 -2.099 2.723 2.754 -2.099 0.2 -0.2 -0.3 0.0
H 0.274 1.250 -1.126 0.274 1.250 -1.126 0.8 0.9 -0.9 0.0
H 1.902 0.615 -1.449 1.902 0.615 -1.449 0.4 -0.1 0.2 0.0
H 0.683 0.714 1.348 0.683 0.714 1.348 0.8 0.4 1.3 0.0
H 1.045 -1.637 -0.591 1.045 -1.637 -0.591 0.2 -0.2 -0.2 0.0
H 0.646 -1.777 1.115 0.646 -1.777 1.115 -0.3 -0.6 0.3 0.0
H -1.126 -0.476 -0.998 -1.126 -0.476 -0.998 0.0 0.1 -0.1 0.0
H -1.508 -0.736 2.019 -1.508 -0.736 2.019 0.1 0.0 -0.1 0.0
H -2.167 0.568 1.011 -2.167 0.568 1.011 0.0 0.0 0.0 0.0
H -3.541 -2.017 1.339 -3.541 -2.017 1.339 -0.3 -0.2 0.2 0.0
H -3.621 -1.099 -0.175 -3.621 -1.099 -0.175 0.3 0.0 0.3 0.0
H -1.393 -3.055 0.604 -1.393 -3.055 0.604 0.2 -0.1 0.0 0.0
H -1.994 -2.796 -1.046 -1.994 -2.796 -1.046 -0.1 -0.2 -0.3 0.0

Sum of the work: 29.9 kcal/mol. Energy above the relaxed shape: 25.0 kcal/mol